# Reaction enthalpies from bond strengths (computed, isolated molecules, 298.15 K, bond dissociation enthalpies in kJ/mol, ±3 kJ/mol)

Sc1nccc(-c2ccccc2)n1 + water (O) → Oc1ccnc(S)n1 + benzene (c1ccccc1): ΔH 17.7 kJ/mol
  broken: C-C in Sc1nccc(-c2ccccc2)n1 480.1, O-H in water (O) 496.4
  formed: C-O in Oc1ccnc(S)n1 487.8, C-H in benzene (c1ccccc1) 471.0

C#Cc1cc(-c2ccccc2)nc(C(=O)O)n1 + water (O) → phenol (Oc1ccccc1) + C#Cc1ccnc(C(=O)O)n1: ΔH 67.1 kJ/mol
  broken: C-C in C#Cc1cc(-c2ccccc2)nc(C(=O)O)n1 487.8, O-H in water (O) 496.4
  formed: C-O in phenol (Oc1ccccc1) 465.9, C-H in C#Cc1ccnc(C(=O)O)n1 451.2